## Acidities (computed, gas phase, 298.15 K, ±2 kJ/mol)

### C#Cc1cc(NC(C)=O)ccn1

| ion formed | atom | deprotonation enthalpy (kJ/mol) |
| --- | --- | --- |
| C#Cc1cc([N-]C(C)=O)ccn1 | N | 1415.7 |
| C#Cc1cc(NC([CH2-])=O)ccn1 | C | 1499.4 |
| [C-]#Cc1cc(NC(C)=O)ccn1 | C | 1535.1 |

### C#Cc1cc(O)ccn1

| ion formed | atom | deprotonation enthalpy (kJ/mol) |
| --- | --- | --- |
| C#Cc1cc([O-])ccn1 | O | 1399.8 |
| [C-]#Cc1cc(O)ccn1 | C | 1537.9 |

### C#Cc1cc(OC)ccn1

| ion formed | atom | deprotonation enthalpy (kJ/mol) |
| --- | --- | --- |
| [C-]#Cc1cc(OC)ccn1 | C | 1542.3 |

### C#Cc1cc([N+](=O)[O-])ccn1

| ion formed | atom | deprotonation enthalpy (kJ/mol) |
| --- | --- | --- |
| [C-]#Cc1cc([N+](=O)[O-])ccn1 | C | 1502.1 |

### C#Cc1ccnc(C#C)c1

| ion formed | atom | deprotonation enthalpy (kJ/mol) |
| --- | --- | --- |
| [C-]#Cc1ccnc(C#C)c1 | C | 1510.8 |
| [C-]#Cc1cc(C#C)ccn1 | C | 1531.6 |

### C#Cc1ccnc(C(=O)OC)c1

| ion formed | atom | deprotonation enthalpy (kJ/mol) |
| --- | --- | --- |
| [C-]#Cc1ccnc(C(=O)OC)c1 | C | 1510.9 |

### C#Cc1ccnc(C(C)(C)C)c1

| ion formed | atom | deprotonation enthalpy (kJ/mol) |
| --- | --- | --- |
| [C-]#Cc1ccnc(C(C)(C)C)c1 | C | 1524.6 |

### C#Cc1ccnc(C(F)(F)F)c1

| ion formed | atom | deprotonation enthalpy (kJ/mol) |
| --- | --- | --- |
| [C-]#Cc1ccnc(C(F)(F)F)c1 | C | 1493.8 |

### C#Cc1ccnc(C2CC2)c1

| ion formed | atom | deprotonation enthalpy (kJ/mol) |
| --- | --- | --- |
| [C-]#Cc1ccnc(C2CC2)c1 | C | 1525.7 |

### C#Cc1ccnc(CC)c1

| ion formed | atom | deprotonation enthalpy (kJ/mol) |
| --- | --- | --- |
| [C-]#Cc1ccnc(CC)c1 | C | 1525.4 |

### C#Cc1ccnc(N)c1

| ion formed | atom | deprotonation enthalpy (kJ/mol) |
| --- | --- | --- |
| C#Cc1ccnc([NH-])c1 | N | 1496.6 |
| [C-]#Cc1ccnc(N)c1 | C | 1531.3 |